**Vibrations (computed, gas phase, harmonic)**

CC(=O)[C@]12NCS[C@@]1(N)C[C@](C(=O)O)(C(F)F)C[C@H]2NO, C11H17F2N3O4S:

Frequencies (harmonic, cm-1): 27, 48, 63, 82, 92, 102, 121, 145, 162, 169, 188, 189, 197, 235, 248, 274, 296, 308, 313, 321, 323, 330, 358, 374, 388, 418, 434, 470, 499, 521, 542, 552, 582, 586, 604, 616, 644, 687, 712, 738, 748, 776, 797, 847, 879, 900, 915, 932, 952, 967, 982, 1029, 1034, 1043, 1062, 1087, 1099, 1122, 1125, 1134, 1146, 1170, 1182, 1192, 1202, 1226, 1259, 1264, 1275, 1304, 1321, 1325, 1340, 1364, 1377, 1392, 1393, 1396, 1404, 1418, 1419, 1456, 1470, 1474, 1490, 1491, 1499, 1552, 1638, 1749, 1797, 3038, 3054, 3069, 3072, 3088, 3088, 3123, 3128, 3128, 3150, 3165, 3480, 3483, 3503, 3572, 3765, 3832
Zero-point energy: 8.190 eV
Entropy at 298.15 K (vibrations below 60 cm^-1 counted as 60): 610.7 J/(mol K)
Rotational constants (GHz): 0.399, 0.269, 0.253

C=C[C@H](N/C=C\OC(F)(F)F)c1ccc(Cl)cc1, C12H11ClF3NO:

Frequencies (harmonic, cm-1): 15, 21, 28, 42, 54, 67, 93, 135, 145, 184, 212, 223, 307, 321, 361, 390, 410, 416, 422, 444, 503, 530, 551, 585, 623, 638, 644, 662, 707, 722, 726, 742, 797, 837, 844, 854, 902, 929, 951, 962, 974, 990, 1014, 1034, 1059, 1114, 1119, 1124, 1162, 1191, 1196, 1210, 1232, 1261, 1268, 1298, 1309, 1313, 1318, 1328, 1364, 1400, 1439, 1461, 1491, 1529, 1624, 1646, 1692, 1742, 2986, 3146, 3161, 3178, 3192, 3208, 3212, 3213, 3241, 3254, 3567
Zero-point energy: 5.781 eV
Entropy at 298.15 K (vibrations below 60 cm^-1 counted as 60): 564.4 J/(mol K)
Rotational constants (GHz): 0.753, 0.133, 0.120

C[S@](=O)[C@H](O)/C=C/CCO, C6H12O3S:

Frequencies (harmonic, cm-1): 35, 55, 77, 88, 153, 204, 232, 255, 269, 282, 317, 329, 351, 406, 491, 520, 568, 613, 659, 716, 833, 882, 922, 947, 962, 1002, 1009, 1064, 1081, 1097, 1137, 1156, 1193, 1226, 1250, 1301, 1322, 1331, 1341, 1376, 1389, 1424, 1447, 1460, 1471, 1481, 1518, 1716, 3014, 3016, 3040, 3048, 3098, 3115, 3130, 3156, 3164, 3168, 3596, 3818
Zero-point energy: 4.917 eV
Entropy at 298.15 K (vibrations below 60 cm^-1 counted as 60): 456.0 J/(mol K)
Rotational constants (GHz): 2.042, 0.576, 0.499

C[S@](=O)[C@H](O)/C=C\CCO, C6H12O3S:

Frequencies (harmonic, cm-1): 61, 92, 106, 135, 177, 210, 226, 243, 262, 287, 319, 339, 365, 412, 466, 527, 585, 705, 732, 760, 806, 839, 921, 956, 976, 996, 1015, 1029, 1078, 1088, 1104, 1140, 1203, 1228, 1249, 1281, 1306, 1331, 1352, 1395, 1412, 1450, 1454, 1465, 1475, 1494, 1511, 1703, 3023, 3043, 3046, 3088, 3095, 3125, 3135, 3152, 3162, 3164, 3545, 3817
Zero-point energy: 4.938 eV
Entropy at 298.15 K (vibrations below 60 cm^-1 counted as 60): 441.9 J/(mol K)
Rotational constants (GHz): 1.529, 0.907, 0.715

CC(=O)NC[C@H](CC=O)C(C)=O, C8H13NO3:

Frequencies (harmonic, cm-1): 64, 76, 92, 102, 112, 121, 140, 141, 166, 215, 257, 271, 354, 370, 433, 498, 529, 543, 606, 626, 666, 705, 773, 793, 865, 903, 941, 979, 1001, 1027, 1040, 1063, 1077, 1117, 1165, 1206, 1237, 1259, 1298, 1336, 1367, 1388, 1399, 1402, 1417, 1420, 1452, 1474, 1478, 1481, 1490, 1494, 1563, 1722, 1762, 1774, 2973, 3002, 3022, 3048, 3055, 3079, 3101, 3124, 3133, 3134, 3160, 3162, 3644
Zero-point energy: 5.634 eV
Entropy at 298.15 K (vibrations below 60 cm^-1 counted as 60): 481.3 J/(mol K)
Rotational constants (GHz): 1.459, 0.740, 0.679

F/C=C/C=C/C=C/c1ccccc1, C12H11F:

Frequencies (harmonic, cm-1): 26, 50, 52, 108, 145, 182, 225, 238, 290, 317, 392, 408, 449, 474, 516, 601, 628, 629, 700, 759, 815, 846, 853, 855, 890, 921, 929, 965, 987, 1003, 1016, 1017, 1049, 1100, 1124, 1169, 1171, 1181, 1201, 1230, 1244, 1271, 1321, 1326, 1330, 1340, 1359, 1382, 1484, 1532, 1622, 1642, 1651, 1676, 1705, 3140, 3143, 3149, 3159, 3173, 3182, 3183, 3191, 3199, 3209, 3216
Zero-point energy: 5.228 eV
Entropy at 298.15 K (vibrations below 60 cm^-1 counted as 60): 459.1 J/(mol K)
Rotational constants (GHz): 4.392, 0.197, 0.189